Tautomeric equilibria, computed (gas phase, 298.15 K, ±0.02 eV)

tautomer A: tautomer B | ΔH (A to B) (eV) | ΔG (A to B) (eV)
C=CC1CCN(OC(C)=O)C(=O)C1: C=CC1CCN(OC(=C)O)C(=O)C1 | 1.002 | 1.033
C=CC1CCN(OC(C)=O)C(=O)C1: C=CC1C=C(O)N(OC(C)=O)CC1 | 0.769 | 0.781
C=CC1CCN(OC(C)=O)C(=O)C1: C=CC1C=C(O)N(OC(=C)O)CC1 | 1.878 | 1.895
C=CC1CCN(S(C)(=O)=O)C(=O)C1: C=CC1C=C(O)N(S(C)(=O)=O)CC1 | 0.698 | 0.693
C=CC1CCN(S)C(=O)C1: C=CC1C=C(O)N(S)CC1 | 0.781 | 0.794
C=CC1CCN(SC)C(=O)C1: C=CC1C=C(O)N(SC)CC1 | 0.811 | 0.828
C=CC1CCN(c2ccccc2)C(=O)C1: C=CC1C=C(O)N(c2ccccc2)CC1 | 0.849 | 0.842
C=CN1CCC(C#N)CC1=O: C=CN1CCC(C#N)C=C1O | 0.896 | 0.890